# Calculated reaction energies (isolated molecules, 298.15 K, ±3 kJ/mol)

reaction: heat of reaction (kJ/mol); Gibbs energy of reaction (kJ/mol)
CN(C)c1cncc(Br)c1 + chlorine (ClCl) → CN(CCl)c1cncc(Br)c1 + hydrogen chloride (Cl): -135.1; -131.6
CN(C)c1cncc(C#N)c1 + nitric acid (O[N+](=O)[O-]) → CN(C)c1cncc(C#N)c1[N+](=O)[O-] + water (O): -75.8; -70.2
CN(C)c1cncc(C=O)c1 + nitric acid (O[N+](=O)[O-]) → CN(C)c1cc(C=O)cnc1[N+](=O)[O-] + water (O): -99.2; -93.6
CN(C)c1cncc(CN)c1 + chlorine (ClCl) → CN(C)c1cncc(C(N)Cl)c1 + hydrogen chloride (Cl): -141.6; -136.9
CN(C)c1cncc(CO)c1 + chlorine (ClCl) → CN(C)c1cc(CO)cnc1Cl + hydrogen chloride (Cl): -121.7; -116.5
CN(C)c1cncc(Cc2ccccc2)c1 + chlorine (ClCl) → CN(C)c1cncc(Cc2ccccc2Cl)c1 + hydrogen chloride (Cl): -124.7; -120.8